## Geometry and vibrations, calculated (isolated molecules, Å, at the energy minimum)

### CS(=O)(=O)/C=C\[C@@H](C=O)OC(F)(F)F, C6H7F3O4S

Vibrational wavenumbers, cm⁻¹: 24, 36, 57, 81, 114, 124, 130, 199, 215, 241, 269, 304, 330, 351, 387, 450, 454, 500, 511, 574, 613, 638, 681, 685, 733, 766, 811, 861, 903, 984, 986, 989, 1048, 1084, 1116, 1174, 1211, 1229, 1277, 1296, 1314, 1344, 1352, 1368, 1383, 1414, 1457, 1471, 1681, 1797, 2984, 3061, 3095, 3164, 3171, 3188, 3198
Zero-point energy: 364 kJ/mol
Entropy at 298.15 K (vibrations below 60 cm^-1 counted as 60): 501.7 J/(mol K)
Rotational constants (GHz): 1.188, 0.347, 0.309

21
CS(=O)(=O)/C=C\[C@@H](C=O)OC(F)(F)F
F -2.57 -1.72 1.20
C 0.07 -0.26 1.12
O 1.96 -0.62 -1.00
H 1.52 3.32 -1.49
F -2.52 -2.51 -0.80
F -2.20 -3.82 0.88
H -0.94 -0.68 -0.74
H 2.08 3.12 0.19
S -0.02 2.14 -0.23
C 1.63 2.62 -0.66
H 0.43 1.59 2.06
C 0.21 1.07 1.14
C -1.96 -2.61 0.41
H 1.00 -2.33 -1.48
H 2.18 1.74 -0.95
C 1.04 -1.38 -0.92
O -0.56 1.39 -1.33
O -0.71 3.30 0.26
C -0.20 -1.13 -0.07
H 0.20 -0.80 2.05
O -0.63 -2.43 0.36

### CS(=O)(=O)/C=C/[C@@H](C=O)c1ccc(F)cc1, C11H11FO3S

Vibrational wavenumbers, cm⁻¹: 24, 31, 46, 63, 78, 104, 135, 173, 204, 215, 248, 283, 304, 326, 353, 414, 420, 423, 442, 503, 530, 532, 583, 638, 702, 738, 740, 767, 826, 836, 842, 853, 860, 944, 963, 975, 982, 986, 994, 1014, 1036, 1080, 1115, 1175, 1181, 1204, 1226, 1271, 1278, 1306, 1322, 1327, 1350, 1352, 1380, 1414, 1450, 1461, 1463, 1553, 1642, 1659, 1689, 1777, 2946, 3012, 3060, 3165, 3176, 3177, 3179, 3186, 3193, 3218, 3219
Zero-point energy: 528 kJ/mol
Entropy at 298.15 K (vibrations below 60 cm^-1 counted as 60): 530.4 J/(mol K)
Rotational constants (GHz): 0.694, 0.260, 0.218

27
CS(=O)(=O)/C=C/[C@@H](C=O)c1ccc(F)cc1
H -3.43 -1.22 3.30
H 3.44 0.18 1.37
C 1.69 0.64 0.19
C -1.47 0.54 -0.48
C -1.42 -0.55 0.27
H -1.66 -1.34 3.07
H -2.41 1.07 -0.56
C -0.16 2.59 -1.02
H -0.55 0.99 -2.33
H 1.05 -0.63 -2.88
C 2.78 -1.09 -1.70
H -2.49 0.25 2.91
C 3.42 -0.84 -0.50
H -0.53 -1.16 0.41
C -2.57 -0.82 2.76
O -0.76 3.20 -0.18
H 1.27 1.31 0.93
S -2.87 -1.15 1.06
C 2.90 0.02 0.45
C 1.01 0.42 -1.01
F 4.59 -1.45 -0.26
O -2.90 -2.57 0.88
O -3.98 -0.34 0.64
H 0.58 3.08 -1.68
C 1.57 -0.45 -1.95
H 3.22 -1.76 -2.42
C -0.32 1.09 -1.27

### CS(=O)(=O)/C=C/[C@@H](C=O)c1ccc(N)cc1, C11H13NO3S

Vibrational wavenumbers, cm⁻¹: 24, 31, 45, 63, 78, 103, 133, 170, 204, 215, 246, 277, 296, 304, 325, 349, 397, 414, 417, 440, 504, 527, 532, 585, 599, 645, 704, 742, 746, 767, 828, 834, 838, 851, 861, 942, 959, 975, 976, 986, 993, 1014, 1034, 1077, 1095, 1147, 1174, 1201, 1206, 1226, 1278, 1309, 1314, 1325, 1350, 1352, 1363, 1377, 1414, 1461, 1464, 1474, 1560, 1632, 1658, 1676, 1689, 1774, 2946, 3011, 3059, 3165, 3167, 3172, 3175, 3177, 3184, 3188, 3195, 3574, 3679
Zero-point energy: 594 kJ/mol
Entropy at 298.15 K (vibrations below 60 cm^-1 counted as 60): 539.2 J/(mol K)
Rotational constants (GHz): 0.699, 0.266, 0.222

29
CS(=O)(=O)/C=C/[C@@H](C=O)c1ccc(N)cc1
H 0.83 2.74 -2.93
H -2.15 1.63 0.46
H -1.16 2.29 -1.57
C 2.30 1.18 -0.31
C -1.22 -1.36 0.09
H -0.39 -1.21 -0.59
H 4.12 1.54 -2.10
O -3.07 -2.99 0.91
C -0.19 1.98 -1.21
S -1.87 -2.99 0.12
C -1.76 -0.41 0.84
H 0.31 -3.81 0.48
C 2.20 1.83 -1.54
H -2.59 -0.68 1.49
C -1.08 1.51 2.26
H 3.17 2.25 -3.27
H -0.57 -3.51 2.01
H -0.97 -4.93 1.00
C -0.64 -3.90 1.00
C -0.10 1.32 0.02
C 1.17 0.93 0.46
O -1.07 0.80 3.23
C 0.93 2.23 -1.98
O -1.89 -3.47 -1.23
H 1.27 0.42 1.41
C -1.32 1.02 0.85
N 3.33 2.13 -2.28
H 3.27 0.87 0.05
H -0.89 2.59 2.35

### CS(=O)(=O)/C=C/[C@@H](C=O)c1ccccc1, C11H12O3S

Vibrational wavenumbers, cm⁻¹: 21, 29, 45, 62, 84, 100, 150, 202, 216, 221, 257, 320, 320, 340, 364, 409, 417, 505, 518, 557, 596, 624, 694, 711, 762, 765, 776, 842, 852, 859, 913, 934, 975, 984, 990, 1000, 1010, 1019, 1029, 1050, 1104, 1139, 1171, 1176, 1196, 1203, 1223, 1261, 1311, 1333, 1338, 1353, 1368, 1380, 1411, 1461, 1463, 1489, 1532, 1634, 1651, 1692, 1775, 2943, 3041, 3060, 3165, 3170, 3176, 3177, 3180, 3187, 3191, 3201, 3212
Zero-point energy: 550 kJ/mol
Entropy at 298.15 K (vibrations below 60 cm^-1 counted as 60): 515.8 J/(mol K)
Rotational constants (GHz): 0.932, 0.275, 0.243

27
CS(=O)(=O)/C=C/[C@@H](C=O)c1ccccc1
H 1.80 -1.89 -4.11
H 0.34 -2.09 -1.57
H 2.28 -0.29 2.26
H -1.41 3.13 2.70
O -0.11 0.95 -3.35
H -3.06 -0.76 3.42
C -1.32 -0.69 2.17
O -0.94 -1.33 -3.92
S 0.07 -0.47 -3.36
C -1.39 2.06 2.56
C 0.72 -0.50 0.69
C 1.59 -0.82 -4.18
H 2.38 -0.23 -3.73
C -0.39 1.49 1.77
H -3.12 1.69 3.76
H 0.52 0.92 -0.99
C -2.31 -0.13 2.96
C -0.35 0.11 1.57
C 2.08 -0.04 1.20
H -1.30 -1.76 2.02
C 0.53 -0.13 -0.74
C 0.36 -1.02 -1.72
H 1.44 -0.54 -5.22
H 0.69 -1.59 0.81
H 0.35 2.12 1.30
O 2.89 0.56 0.54
C -2.35 1.25 3.15